Tautomeric equilibria, computed (isolated molecules, 298.15 K, ±1.9 kJ/mol)

tautomer A	tautomer B	ΔH (A to B) (kJ/mol)	ΔG (A to B) (kJ/mol)
CC(=O)c1cocc1S	CC(=O)C1=COCC1=S	26	27
CC(=O)c1cocc1S	C=C(O)c1cocc1S	55	57
CC(=O)c1cocc1S	C=C(O)C1=COCC1=S	71	74
CC(=O)c1cocc1S(C)(=O)=O	C=C(O)c1cocc1S(C)(=O)=O	40	43
CC(C)(C)c1cocc1S	CC(C)(C)C1=COCC1=S	17	19
CC(C)c1cocc1C(N)=O	CC(C)c1cocc1C(=N)O	47	49
CC(C)c1cocc1O	CC(C)C1=COCC1=O	-27	-27
CCc1cocc1C(N)=O	CCc1cocc1C(=N)O	46	48
CCc1cocc1NC(C)=O	CCc1cocc1N=C(C)O	45	47
CCc1cocc1NC(C)=O	C=C(O)Nc1cocc1CC	105	108
CN(C)c1cocc1C(N)=O	CN(C)c1cocc1C(=N)O	50	51
CN(C)c1cocc1S	CN(C)C1=COCC1=S	22	24
COC(=O)c1cocc1C(C)=O	C=C(O)c1cocc1C(=O)OC	34	38
COC(=O)c1cocc1C(N)=O	COC(=O)c1cocc1C(=N)O	52	54
COC(=O)c1cocc1S	COC(=O)C1=COCC1=S	35	35